## Bonds broken and formed (calculated, isolated molecules, 298.15 K, bond dissociation enthalpies in kcal/mol, from a machine-learned potential, ±0.5 kcal/mol)

C#CC(C)(C)CCC + O → CCO + C#CC(C)(C)C: ΔH 11.4 kcal/mol
  broken: C-C in C#CC(C)(C)CCC 89.9, O-H in O 118.6
  formed: C-O in CCO 93.9, C-H in C#CC(C)(C)C 103.2

CS(=O)CCl + N → CS(N)=O + CCl: ΔH -1.3 kcal/mol
  broken: S-C in CS(=O)CCl 49.8, N-H in N 107.2
  formed: S-N in CS(N)=O 59.2, C-H in CCl 99.1

C=CC1CCN(c2ccccc2)C1 + CCl → C + C=CC1CCN(c2ccc(Cl)cc2)C1: ΔH -5.4 kcal/mol
  broken: H-C in C=CC1CCN(c2ccccc2)C1 113.8, C-Cl in CCl 83.6
  formed: H-C in C 104.7, C-Cl in C=CC1CCN(c2ccc(Cl)cc2)C1 98.1